Enthalpies of isomers of C3H6O5S (calculated, isolated molecules, 298.15 K, ±0.4 kcal/mol):

isomer,enthalpy above the lowest of these (kcal/mol)
CC(=O)OCS(=O)(=O)O,0.0
O=S(=O)(O)O/C=C\CO,25.0
CS(=O)(=O)CC(=O)OO,64.3